# Computed reaction energies (gas phase, 298.15 K, machine-learned potential, ±3 kJ/mol)

{"reaction": "CS(=O)(=O)CNC(=O)C(N)C1CC1 + C (methane) → CC1CC1 (methylcyclopropane) + CS(=O)(=O)CNC(=O)CN", "delta_h_kj_per_mol": 22, "gibbs_energy_of_reaction_kj_per_mol": 9}
{"reaction": "CC(=S)OCc1ccc(C(F)(F)F)cc1 + O[N+](=O)[O-] (nitric acid) → CC(=S)OCc1ccc(C(F)(F)F)cc1[N+](=O)[O-] + O (water)", "delta_h_kj_per_mol": -112, "gibbs_energy_of_reaction_kj_per_mol": -103}
{"reaction": "O=C(O)C(O)c1ccc(CCO)[nH]1 + C (methane) → CCO (ethanol) + Cc1ccc(C(O)C(=O)O)[nH]1", "delta_h_kj_per_mol": 19, "gibbs_energy_of_reaction_kj_per_mol": 7}
{"reaction": "COc1cccc(C(=O)OCC2CC2)c1 + ClCl (chlorine) → COc1cccc(C(=O)OCC2CC2Cl)c1 + Cl (hydrogen chloride)", "delta_h_kj_per_mol": -116, "gibbs_energy_of_reaction_kj_per_mol": -113}
{"reaction": "CS(=O)(=O)COC(=O)C(O)S(C)(=O)=O + O (water) → CS(=O)(=O)C(O)C(=O)O + CS(=O)(=O)CO", "delta_h_kj_per_mol": 5, "gibbs_energy_of_reaction_kj_per_mol": -5}
{"reaction": "CC(C)(C)C1COC(C(=O)OO)C1 + C (methane) → CC (ethane) + CC(C)C1COC(C(=O)OO)C1", "delta_h_kj_per_mol": 15, "gibbs_energy_of_reaction_kj_per_mol": 9}